Electron affinities of radicals, computed (gas phase, 298.15 K, machine-learned potential, ±0.5 kcal/mol)

radical: anion | electron affinity (kcal/mol)
[CH2]C(=O)NCNC(=O)C(N)CO: [CH2-]C(=O)NCNC(=O)C(N)CO | 51.1
CC(=O)[N]CNC(=O)C(N)CO: CC(=O)[N-]CNC(=O)C(N)CO | 76.5
CC(=O)NC[N]C(=O)C(N)CO: CC(=O)NC[N-]C(=O)C(N)CO | 87.1
[CH2]C(=O)NCNC(=O)C(N)Cl: [CH2-]C(=O)NCNC(=O)C(N)Cl | 49.1
CC(=O)[N]CNC(=O)C(N)Cl: CC(=O)[N-]CNC(=O)C(N)Cl | 78.3
CC(=O)NC[N]C(=O)C(N)Cl: CC(=O)NC[N-]C(=O)C(N)Cl | 84.9
CC(=O)NCNC(=O)[C](N)Cl: CC(=O)NCNC(=O)[C-](N)Cl | 42.1